## Conformers of C#C[C@H](O)C(=O)OCC(C)C (calculated, isolated molecules, atoms numbered as in the SMILES, hydrogens last, machine-learned potential, ±0.4 kJ/mol)

conformer,shape,energy above the lowest (kJ/mol)
1,C2-C3-O4-H14 -100°; C2-C3-C5-O6 108°; C3-C5-O7-C8 175°; C5-O7-C8-C9 -82°; O7-C8-C9-C10 179°; hydrogen bond O4-H···O6 2.10 Å,0.00
2,C2-C3-O4-H14 -102°; C2-C3-C5-O6 110°; C3-C5-O7-C8 177°; C5-O7-C8-C9 -175°; O7-C8-C9-C10 -175°; hydrogen bond O4-H···O6 2.09 Å,1.28
3,C2-C3-O4-H14 -101°; C2-C3-C5-O6 110°; C3-C5-O7-C8 177°; C5-O7-C8-C9 -180°; O7-C8-C9-C10 -61°; hydrogen bond O4-H···O6 2.09 Å,2.00
4,C2-C3-O4-H14 -101°; C2-C3-C5-O6 109°; C3-C5-O7-C8 178°; C5-O7-C8-C9 85°; O7-C8-C9-C10 -178°; hydrogen bond O4-H···O6 2.09 Å,2.31
5,C2-C3-O4-H14 -106°; C2-C3-C5-O6 114°; C3-C5-O7-C8 177°; C5-O7-C8-C9 -169°; O7-C8-C9-C10 -62°; hydrogen bond O4-H···O6 2.07 Å,2.60